# Isomers, computed (gas phase, 298.15 K)

## C4H4N2O2 (±0.008 eV)

| isomer | enthalpy above the lowest of these (eV) |
| --- | --- |
| N#C[C@@H]1NC(=O)[C@@H]1O | 0.000 |
| N#C[C@@H]1NC(=O)[C@H]1O | 0.000 |

## C6H13NO3 (±0.009 eV)

| isomer | enthalpy above the lowest of these (eV) |
| --- | --- |
| COCC[C@@](N)(O)[C@H]1CO1 | 0.000 |
| COCC[C@@](N)(O)[C@@H]1CO1 | 0.021 |

## C7H10N2O5S (±0.011 eV)

| isomer | enthalpy above the lowest of these (eV) |
| --- | --- |
| C[C@@H]1[C@@H](S)C[C@H](C=O)C1([N+](=O)[O-])[N+](=O)[O-] | 0.000 |
| C[C@@H]1[C@@H](S)C[C@@H](C=O)C1([N+](=O)[O-])[N+](=O)[O-] | 0.023 |
| C[C@@H]1[C@H](S)C[C@@H](C=O)C1([N+](=O)[O-])[N+](=O)[O-] | 0.116 |
| C[C@@H]1[C@H](S)C[C@H](C=O)C1([N+](=O)[O-])[N+](=O)[O-] | 0.143 |

## C16H23NOS2 (±0.013 eV)

| isomer | enthalpy above the lowest of these (eV) |
| --- | --- |
| OCCc1cccc(NC[C@@H]2CC[C@H]3CCS[C@@H]3S2)c1 | 0.000 |
| OCCc1cccc(NC[C@@H]2CC[C@H]3CCS[C@H]3S2)c1 | 0.035 |
| OCCc1cccc(NC[C@@H]2CC[C@@H]3CCS[C@@H]3S2)c1 | 0.040 |
| OCCc1cccc(NC[C@@H]2CC[C@@H]3CCS[C@H]3S2)c1 | 0.094 |

## C20H31N3S (±0.04 eV)

| isomer | enthalpy above the lowest of these (eV) |
| --- | --- |
| C[C@@]1(CSc2ccccc2CCN)C[C@@]23NCC[C@@H]2CCN[C@@]13C | 0.000 |
| C(#C[C@@H]1C[C@@H]2CNCN[C@@]23CNC[C@@H]13)[C@@H]1CCC[C@H]2CSCC[C@@H]21 | 0.896 |

## C10H21NO (±0.02 eV)

| isomer | enthalpy above the lowest of these (eV) |
| --- | --- |
| CC(C)[C@@H]1CC[C@@H](CCO)NC1 | 0.000 |
| N[C@@H]1CCCC[C@@H](CCO)CC1 | 0.227 |
| CCC[C@@](C)(CO)[C@H]1CCNC1 | 0.285 |
| CC(C)(C)[C@H]1CC[C@H](NO)CC1 | 0.975 |
| CC(C)(C)[C@@H]1CCCC[C@@H]1NO | 1.107 |

## C5H10F2N2 (±0.008 eV)

| isomer | enthalpy above the lowest of these (eV) |
| --- | --- |
| CN(C)C/N=C/C(F)F | 0.000 |
| CN(C)C/N=C\C(F)F | 0.222 |

## C7H10FNO3 (±0.01 eV)

| isomer | enthalpy above the lowest of these (eV) |
| --- | --- |
| CC(=O)NC(=O)/C=C/[C@@H](O)CF | 0.000 |
| CC(=O)NC(=O)/C=C\[C@@H](O)CF | 0.064 |